## Electron affinities of radicals (computed, isolated molecules, 298.15 K, ±0.6 kcal/mol)

radical	anion	electron affinity (kcal/mol)
[CH2]S(=O)(=O)C1CC(CN)CCC1F	[CH2-]S(=O)(=O)C1CC(CN)CCC1F	58.3
CS(=O)(=O)[C]1CC(CN)CCC1F	CS(=O)(=O)[C-]1CC(CN)CCC1F	57.1
CS(=O)(=O)C1CC(C[NH])CCC1F	CS(=O)(=O)C1CC(C[NH-])CCC1F	30.0
CC(C)C([S])NC(=O)c1ccccc1	CC(C)C([S-])NC(=O)c1ccccc1	61.9
CC(C)C(S)[N]C(=O)c1ccccc1	CC(C)C(S)[N-]C(=O)c1ccccc1	75.6
CSc1cccc(C[O])c1	CSc1cccc(C[O-])c1	52.7